Tautomeric equilibria, computed (gas phase, 298.15 K, ±0.4 kcal/mol)

{"tautomer_a": "NCCNC(=O)CS", "tautomer_b": "NCCN=C(O)CS", "delta_h_a_to_b_kcal_per_mol": 10.8, "delta_g_a_to_b_kcal_per_mol": 11.6, "b_at_equilibrium": "<1"}
{"tautomer_a": "NCCNC(=O)CS", "tautomer_b": "NCCNC(O)=CS", "delta_h_a_to_b_kcal_per_mol": 19.4, "delta_g_a_to_b_kcal_per_mol": 19.9, "b_at_equilibrium": "<1"}
{"tautomer_a": "NCCNC(=O)CS", "tautomer_b": "NCCNC(O)C=S", "delta_h_a_to_b_kcal_per_mol": 29.8, "delta_g_a_to_b_kcal_per_mol": 30.0, "b_at_equilibrium": "<1"}
{"tautomer_a": "O=[N+]([O-])C1CC(O)CO1", "tautomer_b": "[O-][N+](O)=C1CC(O)CO1", "delta_h_a_to_b_kcal_per_mol": 16.2, "delta_g_a_to_b_kcal_per_mol": 15.7, "b_at_equilibrium": "<1"}
{"tautomer_a": "O=[N+]([O-])C1CC(O)CO1", "tautomer_b": "[O-][NH+](O)C1=CC(O)CO1", "delta_h_a_to_b_kcal_per_mol": 37.2, "delta_g_a_to_b_kcal_per_mol": 36.5, "b_at_equilibrium": "<1"}
{"tautomer_a": "CC(=O)Nc1cccc(N)c1", "tautomer_b": "CC(O)=Nc1cccc(N)c1", "delta_h_a_to_b_kcal_per_mol": 10.7, "delta_g_a_to_b_kcal_per_mol": 11.3, "b_at_equilibrium": "<1"}
{"tautomer_a": "CC(=O)Nc1cccc(N)c1", "tautomer_b": "C=C(O)Nc1cccc(N)c1", "delta_h_a_to_b_kcal_per_mol": 24.5, "delta_g_a_to_b_kcal_per_mol": 25.1, "b_at_equilibrium": "<1"}